Deprotonation enthalpies (calculated, gas phase, 298.15 K, from a machine-learned potential, ±0.5 kcal/mol):

**CC(=O)CSCC(N)=O**

| ion formed | atom | deprotonation enthalpy (kcal/mol) |
| --- | --- | --- |
| CC(=O)[CH-]SCC(N)=O | C | 338.6 |
| [CH2-]C(=O)CSCC(N)=O | C | 345.8 |
| CC(=O)CSCC([NH-])=O | N | 347.8 |
| CC(=O)CS[CH-]C(N)=O | C | 355.3 |

**CC(=O)CSCCC#N**

| ion formed | atom | deprotonation enthalpy (kcal/mol) |
| --- | --- | --- |
| CC(=O)[CH-]SCCC#N | C | 346.4 |
| [CH2-]C(=O)CSCCC#N | C | 352.3 |
| CC(=O)CSC[CH-]C#N | C | 360.6 |